A relaxed molecule, calculated positions (Å). Atoms in the order of the SMILES, hydrogens last

28
C11H13N3O
C 2.777 -0.596 2.471
C 1.556 -0.108 2.261
C 0.770 -0.349 1.003
N -0.438 -1.081 1.331
C -1.190 -1.676 0.357
C -1.106 -1.467 -0.969
C -2.044 -2.193 -1.842
N -1.922 -1.907 -3.176
O -2.854 -3.013 -1.440
C 0.466 0.981 0.339
C -0.726 1.661 0.550
C -0.912 2.894 -0.068
N -0.009 3.476 -0.860
C 1.135 2.814 -1.051
C 1.416 1.580 -0.481
H 3.313 -0.386 3.384
H 3.269 -1.213 1.731
H 1.073 0.514 3.007
H 1.383 -0.938 0.310
H -0.428 -1.550 2.220
H -1.944 -2.369 0.710
H -0.394 -0.781 -1.406
H -1.435 -1.082 -3.470
H -2.639 -2.269 -3.777
H -1.503 1.230 1.164
H -1.837 3.437 0.076
H 1.860 3.296 -1.695
H 2.363 1.094 -0.678

Bonds of each atom but hydrogen, with their lengths:
C1: C2 1.332, H16 1.079, H17 1.082
C2: C1 1.332, C3 1.503, H18 1.085
C3: C2 1.503, N4 1.450, C10 1.517, H19 1.097
N4: C3 1.450, C5 1.367, H20 1.005
C5: N4 1.367, C6 1.345, H21 1.083
C6: C5 1.345, C7 1.473, H22 1.081
C7: C6 1.473, N8 1.370, O9 1.221
N8: C7 1.370, H23 1.002, H24 1.003
O9: C7 1.221
C10: C3 1.517, C11 1.388, C15 1.391
C11: C10 1.388, C12 1.392, H25 1.080
C12: C11 1.392, N13 1.335, H26 1.082
N13: C12 1.335, C14 1.335
C14: N13 1.335, C15 1.388, H27 1.083
C15: C10 1.391, C14 1.388, H28 1.083

Double bonds: C1=C2, C5=C6, C7=O9
Aromatic bonds: C10:C11, C10:C15, C11:C12, C12:N13, N13:C14, C14:C15

C3 [C@@H]: H19, N4, C10 clockwise seen from C2
C5=C6 E: N4 and C7 on opposite sides

SMILES: C=C[C@@H](N/C=C/C(N)=O)c1ccncc1